Molecules relaxed and distorted: computed positions (Å); atoms in the order of the SMILES, hydrogens last

N#CCC(=O)Cc1ccco1

Relaxed:
18
positions
N -1.251 -2.884 -0.173
C -0.949 -2.032 -0.893
C -0.519 -0.961 -1.788
C 0.957 -0.594 -1.598
O 1.663 -0.424 -2.557
C 1.448 -0.434 -0.172
C 0.536 0.408 0.643
C -0.293 0.157 1.685
C -0.951 1.394 1.984
C -0.475 2.296 1.094
O 0.433 1.715 0.262
H -0.667 -1.252 -2.824
H -1.119 -0.074 -1.581
H 1.499 -1.423 0.284
H 2.453 -0.018 -0.216
H -0.428 -0.795 2.168
H -1.674 1.582 2.755
H -0.660 3.341 0.928

772 meV higher:
18
positions
N -1.185 -2.868 -0.145
C -0.988 -2.015 -0.907
C -0.495 -1.003 -1.720
C 0.914 -0.598 -1.579
O 1.677 -0.454 -2.556
C 1.450 -0.455 -0.183
C 0.534 0.423 0.656
C -0.316 0.215 1.644
C -1.007 1.429 2.018
C -0.527 2.262 1.078
O 0.482 1.698 0.308
H -0.678 -1.285 -2.760
H -1.140 -0.085 -1.586
H 1.505 -1.438 0.290
H 2.485 -0.034 -0.249
H -0.425 -0.769 2.154
H -1.786 1.575 2.739
H -0.689 3.251 0.971

O=C1CC[C@H](Oc2ccccc2)N1

Relaxed:
24
positions
O -3.411 -1.670 0.566
C -2.256 -1.814 0.243
C -1.318 -2.942 0.630
C -0.100 -2.740 -0.271
C -0.144 -1.256 -0.630
O 0.621 -0.562 0.349
C 0.802 0.781 0.175
C 0.354 1.504 -0.927
C 0.613 2.874 -1.000
C 1.308 3.521 0.010
C 1.751 2.787 1.109
C 1.501 1.427 1.194
N -1.543 -0.956 -0.563
H -1.811 -3.901 0.506
H -1.074 -2.819 1.684
H 0.847 -2.986 0.200
H -0.200 -3.323 -1.186
H 0.266 -1.040 -1.615
H -0.182 1.031 -1.736
H 0.261 3.428 -1.858
H 1.502 4.581 -0.054
H 2.295 3.277 1.904
H 1.837 0.845 2.040
H -1.920 -0.046 -0.768

1436 meV higher:
24
positions
O -3.418 -1.715 0.538
C -2.293 -1.863 0.273
C -1.346 -2.903 0.643
C -0.072 -2.742 -0.292
C -0.146 -1.253 -0.641
O 0.678 -0.568 0.331
C 0.825 0.760 0.153
C 0.375 1.508 -0.930
C 0.610 2.915 -0.995
C 1.357 3.477 0.034
C 1.707 2.787 1.128
C 1.518 1.466 1.270
N -1.468 -0.940 -0.602
H -1.812 -3.845 0.480
H -1.028 -2.745 1.719
H 0.799 -2.950 0.117
H -0.180 -3.329 -1.164
H 0.270 -1.081 -1.639
H -0.193 1.020 -1.665
H 0.250 3.375 -1.840
H 1.446 4.605 -0.048
H 2.283 3.283 1.944
H 1.837 0.879 2.078
H -1.904 -0.007 -0.804